Geometry of CC(=O)CS[C@@H]1S[C@@H]1S(N)(=O)=O, C5H9NO3S3 (computed, gas phase, Å, at the energy minimum)

21
CC(=O)CS[C@@H]1S[C@@H]1S(N)(=O)=O C5H9NO3S3
H 3.44 1.19 -0.34
O -2.51 0.72 0.22
C 1.85 0.99 1.07
H 3.96 1.13 1.36
C -1.43 -1.61 0.34
N -2.57 -0.49 -1.92
O -3.94 -1.30 -0.06
C 0.71 1.27 0.10
H -1.70 -0.06 -2.20
S -0.67 -2.88 -0.68
S -2.74 -0.59 -0.32
H 0.68 -1.55 0.91
H 0.90 2.14 -0.52
H -2.75 -1.37 -2.39
H -0.24 1.37 0.62
C 0.02 -1.38 0.07
H -1.70 -1.90 1.35
O 1.65 0.36 2.08
H 3.20 2.59 0.69
C 3.21 1.50 0.67
S 0.60 -0.13 -1.06

Rotational constants (GHz): 1.135, 0.414, 0.372